Computed bonds broken and formed (isolated molecules, 298.15 K, bond dissociation enthalpies in kcal/mol, ±0.5 kcal/mol)

O=C1NCC1CCl + chlorine, ClCl → O=C1NCC1Cl + dichloromethane, ClCCl: ΔH -13.7 kcal/mol
  broken: C-C in O=C1NCC1CCl 89.4, Cl-Cl in chlorine, ClCl 57.8
  formed: C-Cl in O=C1NCC1Cl 82.1, C-Cl in dichloromethane, ClCCl 78.8